Computed reaction energies (isolated molecules, 298.15 K, machine-learned potential, ±3 kJ/mol):

reaction: heat of reaction (kJ/mol) | Gibbs energy of reaction (kJ/mol)
O=CCc1cccs1 + ClCl -> O=CCc1ccc(Cl)s1 + Cl: -105 | -103
O=CCc1cccs1 + ClCl -> O=CCc1cc(Cl)cs1 + Cl: -115 | -113
O=CCc1cccs1 + C#N -> N#CC(O)Cc1cccs1: -63 | -14
O=CCc1cccs1 + CN -> CN=CCc1cccs1 + O: -23 | -16
O=CCc1cccs1 + C -> CC=O + Cc1cccs1: 5 | -4
O=CCc1cccs1 + ClCl -> O=CC(Cl)c1cccs1 + Cl: -112 | -109
O=CCc1cccs1 + O -> OC(O)Cc1cccs1: -39 | 12
O=CCc1cccs1 + NO -> ON=CCc1cccs1 + O: -56 | -48
C#CC(=S)CC(=O)OC + C -> C#CC(C)=S + COC(C)=O: -4 | -15
C#CC(=S)CC(=O)OC + [H][H] -> C=CC(=S)CC(=O)OC: -189 | -150
C#CC(=S)CC(=O)OC + C -> C#C + COC(=O)CC(C)=S: 16 | 15
C#CC(=S)CC(=O)OC + ClCl -> C#CC(=S)C(Cl)C(=O)OC + Cl: -98 | -95
C#CC(=S)CC(=O)OC + O -> C#CC(=S)CC(=O)O + CO: 22 | 16
C#CC(=S)CC(=O)OC + ClCl -> C#CC(=S)CC(=O)OCCl + Cl: -117 | -113
C#CC(=S)CCCl + C -> C#CC + S=CCCCl: 23 | 16
C#CC(=S)CCCl + C -> C#CC=S + CCCCl: 28 | 19
C#CC(=S)CCCl + ClCl -> C#CC(=S)CC(Cl)Cl + Cl: -111 | -108
C#CC(=S)CCCl + ClCl -> C#CC(=S)C(Cl)CCl + Cl: -115 | -112
C#CC(=S)CCCl -> C#CC(=S)C=C + Cl: 44 | 1
C#CC(=S)CCCl + O -> C#CC(=S)CCO + Cl: 22 | 24
C#CC(=S)CCCl + [H][H] -> C=CC(=S)CCCl: -185 | -148
C#CCC(=S)C(C)=O + O -> C#CCC(=S)C(C)(O)O: -26 | 25
C#CCC(=S)C(C)=O + C#N -> C#CCC(=S)C(C)(O)C#N: -45 | 5
C#CCC(=S)C(C)=O + CO -> C#CCC(=S)C(C)(O)OC: -43 | 15
C#CCC(=S)C(C)=O + [H][H] -> C=CCC(=S)C(C)=O: -176 | -138
C#CCC(=S)C(C)=O + C -> C#CC + CC(=O)C(C)=S: -4 | -9
C#CCC(=S)C(C)=O + [H][H] -> C#CCC(=S)C(C)O: -77 | -37
C#CCC(=S)C(C)=O + CN -> C#CCC(=S)C(C)=NC + O: -16 | -10
C#CCC(=S)C(C)=O + C -> C#CCC + CC(=O)C=S: 24 | 15
C#CCC(=S)CC(F)F + C -> C#CCC + FC(F)CC=S: 29 | 19
C#CCC(=S)CC(F)F + ClCl -> C#CCC(=S)CC(F)(F)Cl + Cl: -120 | -114
C#CCC(=S)CC(F)F + [H][H] -> C=CCC(=S)CC(F)F: -174 | -137
C#CCC(=S)CC(F)F + ClCl -> C#CC(Cl)C(=S)CC(F)F + Cl: -101 | -98
C#CCC(=S)CC(F)F + C -> C#CCC(=S)CC + FCF: 32 | 24
C#CCC(=S)CCOC + ClCl -> C#CCC(=S)CCOCCl + Cl: -135 | -130
C#CCC(=S)CCOC + [H][H] -> C=CCC(=S)CCOC: -169 | -133
C#CCC(=S)CCOC + C -> C#CCC + COCCC=S: 28 | 18
C#CCC(=S)CCOC + C -> C#CC + COCCC(C)=S: 1 | -4
C#CCC(=S)CCOC + ClCl -> C#CCC(=S)C(Cl)COC + Cl: -112 | -109